# Calculated reaction thermochemistry (isolated molecules, 298.15 K, from a machine-learned potential, ±0.8 kcal/mol)

reaction: type; heat of reaction (kcal/mol)
- CCC(C(=O)NCCO)C1CC1 ⇌ CCC(C(=O)NCC=O)C1CC1 + hydrogen ([H][H]): loss of hydrogen from the alcohol; 19.1
- CCC(C(=O)NCCO)C1CC1 + chlorine (ClCl) ⇌ CCC(Cl)(C(=O)NCCO)C1CC1 + hydrogen chloride (Cl): chlorination of a saturated carbon; -31.8
- CCC(C(=O)NCc1ccccc1)N(C)C + chlorine (ClCl) ⇌ CCC(C(=O)NCc1ccc(Cl)cc1)N(C)C + hydrogen chloride (Cl): chlorination of the aromatic ring; -30.6
- CCC(C(=O)NCc1ccccc1)N(C)C + water (O) ⇌ CCC(C(=O)O)N(C)C + aminomethylbenzene (NCc1ccccc1): hydrolysis of the C(=O)-N bond; 8.3